# Bond lengths and angles (calculated, isolated molecules, atoms numbered as in the SMILES, hydrogens last)

## C[Si](C)(C)[C@@]12CCC[C@@]13CNC[C@@H]3C2

bond,length (Å)
C1-Si2,1.872
Si2-C3,1.871
Si2-C4,1.871
Si2-C5,1.878
C5-C6,1.548
C6-C7,1.534
C7-C8,1.527
C8-C9,1.541
C9-C10,1.517
C10-N11,1.504
N11-C12,1.505
C12-C13,1.512
C13-C14,1.545
C9-C5,1.583
C14-C5,1.585
C13-C9,1.514
C1-H15,1.091
C1-H16,1.092
C1-H17,1.090
C3-H18,1.091
C3-H19,1.091
C3-H20,1.091
C4-H21,1.091
C4-H22,1.091
C4-H23,1.091
C6-H24,1.092
C6-H25,1.092
C7-H26,1.090
C7-H27,1.093
C8-H28,1.091
C8-H29,1.092
C10-H30,1.090
C10-H31,1.091
N11-H32,1.009
C12-H33,1.093
C12-H34,1.088
C13-H35,1.093
C14-H36,1.089
C14-H37,1.090

angle,value (degrees)
C1-Si2-C3,109.0
C1-Si2-C4,108.1
C1-Si2-C5,113.3
C3-Si2-C4,110.0
C3-Si2-C5,108.0
C4-Si2-C5,108.4
Si2-C5-C6,112.1
Si2-C5-C9,118.8
Si2-C5-C14,116.3
C6-C5-C9,106.8
C6-C5-C14,114.7
C9-C5-C14,85.6
C5-C6-C7,104.9
C6-C7-C8,104.1

## C[Si](C)(C)[C@@]12CCC[C@@]13CNC[C@H]3C2

bond,length (Å)
C1-Si2,1.872
Si2-C3,1.874
Si2-C4,1.876
Si2-C5,1.881
C5-C6,1.549
C6-C7,1.533
C7-C8,1.527
C8-C9,1.518
C9-C10,1.528
C10-N11,1.468
N11-C12,1.468
C12-C13,1.527
C13-C14,1.544
C9-C5,1.581
C14-C5,1.558
C13-C9,1.560
C1-H15,1.091
C1-H16,1.091
C1-H17,1.092
C3-H18,1.091
C3-H19,1.091
C3-H20,1.092
C4-H21,1.091
C4-H22,1.092
C4-H23,1.092
C6-H24,1.094
C6-H25,1.091
C7-H26,1.089
C7-H27,1.092
C8-H28,1.095
C8-H29,1.091
C10-H30,1.095
C10-H31,1.090
N11-H32,1.012
C12-H33,1.093
C12-H34,1.090
C13-H35,1.090
C14-H36,1.091
C14-H37,1.094

angle,value (degrees)
C1-Si2-C3,109.4
C1-Si2-C4,107.5
C1-Si2-C5,107.0
C3-Si2-C4,108.0
C3-Si2-C5,110.3
C4-Si2-C5,114.5
Si2-C5-C6,109.4
Si2-C5-C9,123.2
Si2-C5-C14,117.4
C6-C5-C9,103.7
C6-C5-C14,112.4
C9-C5-C14,88.8
C5-C6-C7,106.3
C6-C7-C8,103.3

## C[Si](C)(C)[C@@]12CCC[C@]13CNC[C@@H]3C2

bond,length (Å)
C1-Si2,1.874
Si2-C3,1.874
Si2-C4,1.876
Si2-C5,1.906
C5-C6,1.536
C6-C7,1.579
C7-C8,1.574
C8-C9,1.517
C9-C10,1.562
C10-N11,1.464
N11-C12,1.472
C12-C13,1.535
C13-C14,1.570
C9-C5,1.524
C14-C5,1.574
C13-C9,1.558
C1-H15,1.091
C1-H16,1.091
C1-H17,1.090
C3-H18,1.091
C3-H19,1.090
C3-H20,1.092
C4-H21,1.090
C4-H22,1.089
C4-H23,1.093
C6-H24,1.092
C6-H25,1.091
C7-H26,1.089
C7-H27,1.088
C8-H28,1.090
C8-H29,1.091
C10-H30,1.088
C10-H31,1.090
N11-H32,1.013
C12-H33,1.089
C12-H34,1.092
C13-H35,1.086
C14-H36,1.089
C14-H37,1.090

angle,value (degrees)
C1-Si2-C3,108.7
C1-Si2-C4,106.0
C1-Si2-C5,104.6
C3-Si2-C4,107.1
C3-Si2-C5,114.5
C4-Si2-C5,115.4
Si2-C5-C6,107.3
Si2-C5-C9,120.4
Si2-C5-C14,105.3
C6-C5-C9,100.4
C6-C5-C14,136.4
C9-C5-C14,86.9
C5-C6-C7,100.3
C6-C7-C8,108.6

## C=Cc1ccccc1/C=N\O

bond,length (Å)
C1=C2,1.336
C2-C3,1.474
C3:C4,1.397
C4:C5,1.387
C5:C6,1.391
C6:C7,1.387
C7:C8,1.398
C8-C9,1.474
C9=N10,1.281
N10-O11,1.399
C8:C3,1.408
C1-H12,1.082
C1-H13,1.080
C2-H14,1.083
C4-H15,1.081
C5-H16,1.081
C6-H17,1.081
C7-H18,1.078
C9-H19,1.083
O11-H20,0.960

angle,value (degrees)
C1-C2-C3,124.4
C2-C3-C4,120.2
C2-C3-C8,121.0
C4-C3-C8,118.9
C3-C4-C5,121.1
C4-C5-C6,119.9
C5-C6-C7,119.9
C6-C7-C8,120.6
C7-C8-C9,121.5
C7-C8-C3,119.6
C9-C8-C3,118.7
C8-C9-N10,130.2
C9-N10-O11,113.0